Bond dissociation enthalpies of C=CC1CSCS1, computed (gas phase, 298.15 K, ±1.8 kJ/mol):

| bond | radicals formed | bond dissociation enthalpy (kJ/mol) |
| --- | --- | --- |
| C-C | [CH]=C + [CH]1CSCS1 | 387.1 |
| C-H | [CH]=CC1CSCS1 + [H] | 466.4 |
| C-H | C=[C]C1CSCS1 + [H] | 451.3 |
| C-H | C=C[C]1CSCS1 + [H] | 333.8 |
| C-H | C=CC1[CH]SCS1 + [H] | 381.5 |
| C-H | C=CC1CS[CH]S1 + [H] | 364.0 |